Geometry of O=C[C@H](/C=C\c1ccc(Cl)cc1)CC(=O)O, C12H11ClO3, calculated (isolated molecules, Å, at the energy minimum):

27
O=C[C@H](/C=C\c1ccc(Cl)cc1)CC(=O)O
C -0.385 1.750 -0.344
H 0.789 1.523 3.321
C -1.281 -0.904 -2.967
H -1.099 1.209 -3.014
H 0.360 0.351 -2.551
H -0.661 2.710 -0.769
C 1.929 -1.663 1.464
C -0.723 0.380 -2.417
O -1.644 -1.842 -2.307
O -1.294 -0.907 -4.312
C 1.103 0.630 2.798
C 1.584 -0.450 3.525
H 2.267 -2.553 0.954
H -1.644 -1.766 -4.579
H 1.421 -0.623 -0.330
H 1.648 -0.411 4.602
C -1.071 0.557 -0.948
H -0.814 -0.344 -0.390
C -2.566 0.750 -0.776
C 1.004 0.579 1.404
H 0.827 2.713 1.037
H -2.919 0.759 0.270
Cl 2.594 -2.944 3.744
C 1.440 -0.576 0.750
O -3.333 0.913 -1.692
C 1.989 -1.593 2.848
C 0.480 1.750 0.678

Rotational constants (GHz): 0.848, 0.207, 0.182